Tautomers, computed (gas phase, 298.15 K, from a machine-learned potential, ±0.018 eV)

tautomer A	tautomer B	ΔH (A to B) (eV)	ΔG (A to B) (eV)	B at equilibrium (%)
C=CC1CC(C(N)=O)N1	C=CC1CC(=C(N)O)N1	1.225	1.213	<1
C=CC1CC(C(N)=O)N1	C=CC1CC(C(=N)O)N1	0.532	0.547	<1
C=CC1CC(OCc2cnccc2C(C)=O)C(N)N1	C=CC1CC(OCc2cnccc2C(=C)O)C(N)N1	0.328	0.390	<1